**Heats of reaction (calculated, gas phase, 298.15 K, machine-learned potential, ±0.6 kcal/mol)**

reaction	type	ΔH (kcal/mol)
C=CCCC(=O)NO + Cl -> CC(Cl)CCC(=O)NO	addition of hydrogen chloride to the C=C bond	-19.3
C=CCCC(=O)NO + ClCl -> C=CC(Cl)CC(=O)NO + Cl	chlorination of a saturated carbon	-30.0
C=CCCC(=O)NO + O -> O=C(CCCCO)NO	addition of water to the C=C bond	-9.8
C=CCCC(=O)NO + C -> C=CC + CCC(=O)NO	exchange of groups with methane	2.9
C=CCCC(=O)NO + Cl -> O=C(CCCCCl)NO	addition of hydrogen chloride to the C=C bond	-14.9
C=CCCC(=O)NO + [H][H] -> CCCCC(=O)NO	hydrogenation of the C=C bond	-30.1
C=CCCC(=O)NO + O -> CC(O)CCC(=O)NO	addition of water to the C=C bond	-13.9
C=CCCC(=O)NO + Br -> O=C(CCCCBr)NO	addition of hydrogen bromide to the C=C bond	-16.9
CN(C)C(=O)CCF + C -> CCCF + CN(C)C=O	exchange of groups with methane	5.6
CN(C)C(=O)CCF + ClCl -> CN(CCl)C(=O)CCF + Cl	chlorination of a saturated carbon	-30.9
CN(C)C(=O)CCF + O -> CNC + O=C(O)CCF	hydrolysis of the C(=O)-N bond	6.6
CN(C)C(=O)CCF + ClCl -> CN(C)C(=O)C(Cl)CF + Cl	chlorination of a saturated carbon	-26.3
CN(C)C(=O)CCF + C -> CCC(=O)N(C)C + CF	exchange of groups with methane	5.9
CCC(C)C(=O)OO + [H][H] -> CCC(C)C(=O)O + O	reduction of the hydroperoxide with hydrogen	-77.3
CCC(C)C(=O)OO + CSC -> CCC(C)C(=O)O + CS(C)=O	oxidation of dimethyl sulfide by the hydroperoxide	-46.8
CCC(C)C(=O)OO + C -> CC(=O)OO + CCCC	exchange of groups with methane	4.4
CCC(C)C(=O)OO + ClCl -> CCC(C)(Cl)C(=O)OO + Cl	chlorination of a saturated carbon	-26.2
CCC(C)C(=O)OO + ClCl -> CCC(CCl)C(=O)OO + Cl	chlorination of a saturated carbon	-27.1
CCC(C)C(=O)OO + C -> CCC + CCC(=O)OO	exchange of groups with methane	4.5